Geometry (calculated, isolated molecules, Å, at the energy minimum)

O=C(O)C/C=C/C=C\C=C/c1ccco1, C12H12O3:

Rotational constants (GHz): 2.631, 0.146, 0.142

27
O=C(O)C/C=C/C=C\C=C/c1ccco1
O -2.8249 4.4247 -1.8317
H -0.6698 2.8053 -2.2464
H -2.7375 2.0203 -3.6466
H -0.9038 -1.2869 0.2589
C 3.9651 -2.0094 2.4324
H 4.8611 -1.4233 2.3481
H 4.3199 -3.7219 3.7206
H 1.9202 -0.0116 0.3915
O 2.8892 -1.5474 1.7425
C 0.8876 -0.0838 0.0859
H 1.6868 -4.2372 3.1512
H -5.0260 4.3250 -2.3772
C 1.8609 -2.4158 1.9737
H -1.6641 0.2090 -0.9836
H -3.3913 1.3294 -2.1808
H 1.0668 1.6921 -1.0021
C 0.5659 -2.2060 1.3808
C 3.6564 -3.1486 3.0989
O -4.6955 3.4390 -2.5718
C 0.3959 0.8911 -0.7135
C -1.3607 2.0069 -2.0026
C 2.2873 -3.4159 2.8020
H -0.1431 -2.9783 1.6506
C -3.3815 3.4511 -2.2628
C -2.7415 2.1189 -2.5566
C 0.1299 -1.2155 0.5699
C -0.9535 0.9888 -1.2313

O=C/C=C/C=C\C=C/B(O)O, C7H9BO3:

Rotational constants (GHz): 5.138, 0.290, 0.274

20
O=C/C=C/C=C\C=C/B(O)O
C -0.5294 -1.8544 0.7717
H 0.5871 1.4846 -2.7045
H 1.1427 3.8132 -2.9560
H -0.9437 -2.8136 2.6284
H -0.4801 -2.0217 -0.2983
C -0.8710 -2.8980 1.5514
H 0.3074 1.4748 1.0707
H 1.1353 4.3586 0.2918
O -1.4782 -5.1856 1.5905
B 0.8891 3.1004 -1.1485
C -0.2291 -0.5386 1.2856
H -1.0754 -4.2427 -0.1449
C 0.2213 0.5742 -0.8916
C 0.1071 0.5484 0.5523
H -0.2843 -0.4289 2.3619
H 0.0206 -0.3529 -1.4155
O 0.9151 3.4319 0.1729
O 1.1743 4.0963 -2.0429
C -1.1623 -4.2014 0.9567
C 0.5535 1.6554 -1.6315

O=C/C=C/C=C/C=C\CCO, C9H12O2:

Rotational constants (GHz): 2.902, 0.313, 0.293

23
O=C/C=C/C=C/C=C\CCO
H 1.1452 1.5242 3.8131
O -0.5098 1.0299 2.7883
C -1.2019 -4.1015 -2.4152
C 1.5296 1.8282 1.7128
C -0.5857 -1.9299 -1.4934
C 0.1181 0.1847 -0.4745
C -0.4991 -0.4915 -1.4663
H 0.5536 -0.3768 0.3432
C 0.8364 2.3583 0.4971
C 0.6127 1.8793 2.9335
H -0.2742 2.1532 -1.2620
H 1.8577 0.7997 1.5688
H 0.8070 3.4374 0.3963
H 2.4160 2.4313 1.9182
H -1.6376 -2.1684 -3.3302
H -0.9848 1.3069 1.9999
H -0.1377 -2.4656 -0.6610
C 0.2071 1.6292 -0.4438
H -0.9514 0.0543 -2.2873
H 0.2987 2.9108 3.1220
C -1.1746 -2.6417 -2.4735
O -1.7014 -4.8086 -3.2644
H -0.7238 -4.5432 -1.5216

O=C/C=C/C=C\C=C/CCO, C9H12O2:

Rotational constants (GHz): 4.998, 0.262, 0.255

23
O=C/C=C/C=C\C=C/CCO
H -0.4511 -3.4635 1.2493
H 1.4546 4.2220 0.1422
H -0.9130 -3.8550 -1.1588
H -1.0284 2.4201 0.1325
C 0.4132 3.9268 0.1137
O 0.9238 -4.6273 -0.5680
H 0.9080 -2.4408 0.8263
H 1.0368 -5.1115 -1.3869
O -0.3215 6.1724 -0.0233
C -0.0775 -2.7654 0.4984
C -0.7160 -0.3151 0.2770
C -1.0302 -1.6206 0.3588
H 1.4416 -0.4871 0.3961
C -0.5855 4.9899 0.0211
C 0.9606 1.5330 0.2631
C 0.6286 0.2225 0.3190
C 0.0338 2.6355 0.1639
H -2.0801 -1.8838 0.2962
H 2.0105 1.7963 0.2983
H -1.5326 0.3861 0.1690
C 0.0690 -3.5208 -0.8105
H -1.6356 4.6441 -0.0063
H 0.4909 -2.8576 -1.5711

O=C/C=C/C=C\C=C\CCO, C9H12O2:

Rotational constants (GHz): 3.608, 0.267, 0.253

23
O=C/C=C/C=C\C=C\CCO
C -2.7641 3.9687 -0.6754
H 0.7797 -2.7050 2.1324
C 1.0569 -1.3350 0.5248
C 1.1019 0.9364 -0.3776
H 1.1906 2.8783 -1.1582
H -0.7392 4.4636 -1.3241
C 0.4209 -0.1936 0.2191
C 0.3967 -2.5343 1.1206
H 0.0766 -4.6296 0.7193
C 0.6447 -3.7953 0.3004
H -3.3458 3.1418 -0.2265
H 0.3131 -3.6442 -0.7252
H -0.6787 -2.3671 1.2092
H -1.5081 1.7551 -0.1055
O -3.2994 5.0198 -0.9577
H 2.1600 0.7981 -0.5680
C 0.5516 2.1240 -0.7162
C -0.8344 2.4855 -0.5403
C -1.3472 3.6823 -0.8859
H 2.3223 -4.3968 1.0805
O 2.0240 -4.1178 0.2130
H -0.6400 -0.1143 0.4258
H 2.1180 -1.4206 0.3157

O=C/C=C/C=C/C=C/CO, C8H10O2:

Rotational constants (GHz): 11.244, 0.282, 0.281

20
O=C/C=C/C=C/C=C/CO
H 4.2180 -1.2053 1.3850
H -3.1694 -0.3389 -2.1695
C -1.8125 0.9619 -1.1698
H 0.9573 -1.7242 0.2930
H -3.5138 2.7607 -2.0252
O 3.3249 -1.3412 3.1743
C -2.9119 0.6755 -1.8923
C 1.1614 -0.6835 0.5254
C 2.2556 -0.3748 1.2376
C 3.2126 -1.3957 1.7576
C 0.2197 0.2959 0.0312
H 2.4448 -1.4519 3.5401
H 2.9124 -2.3927 1.4235
H 0.4166 1.3376 0.2635
C -0.8751 -0.0217 -0.6891
H -1.0759 -1.0613 -0.9241
H 2.4672 0.6600 1.4855
C -3.8095 1.7411 -2.3335
O -4.8127 1.5581 -2.9893
H -1.6095 2.0004 -0.9239